A distorted molecule, computed positions (Å) and forces (kJ/mol/Å, ±0.9). Atoms in the order of the SMILES, hydrogens last

**CC(=O)OCC(=O)C(F)(F)F**

Energy above the relaxed shape: 146.3 kJ/mol

Positions:
C1 -1.406 1.509 -2.136
C2 -0.390 0.711 -1.384
O3 0.792 0.915 -1.342
O4 -0.976 -0.315 -0.712
C5 -0.084 -1.044 0.102
C6 0.323 -0.235 1.316
O7 -0.147 0.824 1.620
C8 1.419 -0.887 2.183
F9 2.918 -0.917 1.313
F10 1.597 -0.246 3.318
F11 1.082 -2.156 2.455
H12 -2.019 2.054 -1.420
H13 -2.060 0.851 -2.703
H14 -0.899 2.207 -2.791
H15 0.811 -1.339 -0.446
H16 -0.615 -1.936 0.430

Forces:
C1 -2.0 -1.7 0.6
C2 7.4 6.3 -5.2
O3 -4.8 0.3 1.3
O4 -3.9 -5.6 10.4
C5 -3.5 -4.5 2.3
C6 43.3 23.5 -79.9
O7 18.2 -25.3 17.6
C8 220.4 -42.7 -20.2
F9 -427.4 3.0 246.6
F10 55.0 -51.1 -120.2
F11 90.1 96.0 -55.9
H12 0.2 -0.3 0.0
H13 0.7 0.6 0.1
H14 0.1 0.1 -0.9
H15 6.3 1.5 5.3
H16 0.0 -0.1 -2.0